# Geometry, calculated (isolated molecules, Å, at the energy minimum)

16
C3H8ClNO2Si
N -0.22 -0.84 -0.87
C -0.52 -1.15 0.42
C -0.68 -2.61 0.76
H 2.07 2.34 1.08
H -0.91 -2.71 1.81
H -1.30 1.55 -0.99
H -1.48 -3.05 0.16
Si -0.06 0.84 -1.31
H 0.24 -3.15 0.53
O -0.66 -0.26 1.24
H -0.07 -1.60 -1.52
H 0.23 0.81 -2.75
Cl 0.71 4.02 0.18
O 1.21 1.54 -0.57
C 1.11 2.31 0.58
H 0.32 1.96 1.24

Structure: CC(=O)N[SiH2]OCCl